## Computed conformers (isolated molecules, atoms numbered as in the SMILES, hydrogens last, machine-learned potential, ±0.4 kJ/mol)

### CCO/C=C/N1CCC[C@]1(Sc1nnno1)C(C)(C)C[Si](C)(C)C

conformer: shape, relative energy (kJ/mol)
1: C1-C2-O3-C4 -82°; C2-O3-C4-C5 3°; C4-C5-N6-C7 13°; C9-C10-S11-C12 66°; C10-S11-C12-N13 -14°, 0.0
2: C1-C2-O3-C4 -69°; C2-O3-C4-C5 136°; C4-C5-N6-C7 11°; C9-C10-S11-C12 70°; C10-S11-C12-N13 -18°, 4.6
3: C1-C2-O3-C4 179°; C2-O3-C4-C5 -1°; C4-C5-N6-C7 34°; C9-C10-S11-C12 59°; C10-S11-C12-N13 74°, 6.2
4: C1-C2-O3-C4 -82°; C2-O3-C4-C5 4°; C4-C5-N6-C7 14°; C9-C10-S11-C12 65°; C10-S11-C12-N13 -11°, 14.3
5: C1-C2-O3-C4 73°; C2-O3-C4-C5 -136°; C4-C5-N6-C7 23°; C9-C10-S11-C12 -59°; C10-S11-C12-N13 56°, 15.0

### CC(=O)N(COC(F)(F)F)C(=O)OB(OC(F)(F)F)c1nnns1

1: C1-C2-N4-C5 177°; C2-N4-C5-O6 -96°; N4-C5-O6-C7 -165°; C5-O6-C7-F8 63°; C2-N4-C11-O12 -11°, 0.0
2: C1-C2-N4-C5 180°; C2-N4-C5-O6 -79°; N4-C5-O6-C7 -82°; C5-O6-C7-F8 69°; C2-N4-C11-O12 2°, 8.6
3: C1-C2-N4-C5 175°; C2-N4-C5-O6 -75°; N4-C5-O6-C7 -85°; C5-O6-C7-F8 -55°; C2-N4-C11-O12 -176°, 17.6
4: C1-C2-N4-C5 175°; C2-N4-C5-O6 -105°; N4-C5-O6-C7 83°; C5-O6-C7-F8 54°; C2-N4-C11-O12 -177°, 24.4
5: C1-C2-N4-C5 -174°; C2-N4-C5-O6 85°; N4-C5-O6-C7 -173°; C5-O6-C7-F8 -59°; C2-N4-C11-O12 -173°, 26.2

### C#C[C@]12CCC[C@@H]1[C@H](CC(=O)c1nn[nH]n1)[C@H](CCO)CS2

1: C7-C8-C9-C10 78°; C8-C9-C10-O11 30°; C9-C10-C12-N13 -1°; C8-C17-C18-C19 148°; C17-C18-C19-O20 64°; C2 on C3 axial; C4 on C3 equatorial; C6 on C7 equatorial; C9 on C8 axial; C18 on C17 equatorial, 0.0
2: C7-C8-C9-C10 144°; C8-C9-C10-O11 -26°; C9-C10-C12-N13 -3°; C8-C17-C18-C19 166°; C17-C18-C19-O20 -178°; C2 on C3 axial; C4 on C3 equatorial; C6 on C7 equatorial; C9 on C8 axial; C18 on C17 equatorial, 0.1
3: C7-C8-C9-C10 77°; C8-C9-C10-O11 30°; C9-C10-C12-N13 -1°; C8-C17-C18-C19 154°; C17-C18-C19-O20 68°; C2 on C3 axial; C4 on C3 equatorial; C6 on C7 equatorial; C9 on C8 axial; C18 on C17 equatorial, 2.7
4: C7-C8-C9-C10 81°; C8-C9-C10-O11 23°; C9-C10-C12-N13 179°; C8-C17-C18-C19 52°; C17-C18-C19-O20 55°; C2 on C3 axial; C4 on C3 equatorial; C6 on C7 equatorial; C9 on C8 axial; C18 on C17 equatorial, 3.4
5: C7-C8-C9-C10 80°; C8-C9-C10-O11 24°; C9-C10-C12-N13 180°; C8-C17-C18-C19 154°; C17-C18-C19-O20 -63°; C2 on C3 axial; C4 on C3 equatorial; C6 on C7 equatorial; C9 on C8 axial; C18 on C17 equatorial, 4.0